**Conformers (calculated, gas phase, atoms numbered as in the SMILES, hydrogens last, machine-learned potential, ±0.4 kJ/mol)**

C#CC[P@](C)CC(=O)N[C@@]1(N(C)C)C[C@]1(F)S

{"conformer": "1", "shape": "C2-C3-P4-C5 172°; C3-P4-C6-C7 68°; P4-C6-C7-O8 -68°; C6-C7-N9-C10 -175°; C7-N9-C10-N11 -93°", "delta_e_kj_per_mol": 0.00}
{"conformer": "2", "shape": "C2-C3-P4-C5 169°; C3-P4-C6-C7 169°; P4-C6-C7-O8 -135°; C6-C7-N9-C10 -175°; C7-N9-C10-N11 -99°", "delta_e_kj_per_mol": 0.87}
{"conformer": "3", "shape": "C2-C3-P4-C5 53°; C3-P4-C6-C7 -176°; P4-C6-C7-O8 -70°; C6-C7-N9-C10 -170°; C7-N9-C10-N11 -95°", "delta_e_kj_per_mol": 1.15}
{"conformer": "4", "shape": "C2-C3-P4-C5 169°; C3-P4-C6-C7 166°; P4-C6-C7-O8 -129°; C6-C7-N9-C10 -174°; C7-N9-C10-N11 -98°", "delta_e_kj_per_mol": 2.33}
{"conformer": "5", "shape": "C2-C3-P4-C5 168°; C3-P4-C6-C7 168°; P4-C6-C7-O8 -132°; C6-C7-N9-C10 -174°; C7-N9-C10-N11 -98°", "delta_e_kj_per_mol": 4.02}

C#CC[P@](C)c1c(Cl)c(Cl)c(CC(C)=O)c(SC)c1O[C@@H](C)CO

{"conformer": "1", "shape": "C2-C3-P4-C5 154°; C3-P4-C6-C7 43°; C9-C11-C12-C13 103°; C11-C12-C13-C14 166°; C11-C16-S17-C18 110°", "delta_e_kj_per_mol": 0.00}
{"conformer": "2", "shape": "C2-C3-P4-C5 153°; C3-P4-C6-C7 43°; C9-C11-C12-C13 -73°; C11-C12-C13-C14 155°; C11-C16-S17-C18 -75°", "delta_e_kj_per_mol": 10.18}
{"conformer": "3", "shape": "C2-C3-P4-C5 -14°; C3-P4-C6-C7 56°; C9-C11-C12-C13 -98°; C11-C12-C13-C14 173°; C11-C16-S17-C18 122°", "delta_e_kj_per_mol": 17.42}
{"conformer": "4", "shape": "C2-C3-P4-C5 -68°; C3-P4-C6-C7 50°; C9-C11-C12-C13 -110°; C11-C12-C13-C14 -162°; C11-C16-S17-C18 -114°", "delta_e_kj_per_mol": 21.29}
{"conformer": "5", "shape": "C2-C3-P4-C5 -66°; C3-P4-C6-C7 162°; C9-C11-C12-C13 94°; C11-C12-C13-C14 -162°; C11-C16-S17-C18 -120°", "delta_e_kj_per_mol": 24.65}

C#CC[P@](C)c1cn[nH]n1

{"conformer": "1", "shape": "C2-C3-P4-C5 49°; C3-P4-C6-C7 105°", "delta_e_kj_per_mol": 0.00}
{"conformer": "2", "shape": "C2-C3-P4-C5 -70°; C3-P4-C6-C7 -130°", "delta_e_kj_per_mol": 0.72}
{"conformer": "3", "shape": "C2-C3-P4-C5 170°; C3-P4-C6-C7 -119°", "delta_e_kj_per_mol": 2.05}

C#CC[P@](C)c1ncnnc1/N=N/[C@H]1[C@H](C=O)CC[C@@H]1OC

{"conformer": "1", "shape": "C2-C3-P4-C5 56°; C3-P4-C6-N7 118°; N10-C11-N12-N13 42°; N12-N13-C14-C15 120°; C14-C15-C16-O17 37°", "delta_e_kj_per_mol": 0.00}
{"conformer": "2", "shape": "C2-C3-P4-C5 55°; C3-P4-C6-N7 117°; N10-C11-N12-N13 45°; N12-N13-C14-C15 117°; C14-C15-C16-O17 1°", "delta_e_kj_per_mol": 0.69}
{"conformer": "3", "shape": "C2-C3-P4-C5 61°; C3-P4-C6-N7 121°; N10-C11-N12-N13 -46°; N12-N13-C14-C15 111°; C14-C15-C16-O17 107°", "delta_e_kj_per_mol": 1.32}
{"conformer": "4", "shape": "C2-C3-P4-C5 44°; C3-P4-C6-N7 -27°; N10-C11-N12-N13 48°; N12-N13-C14-C15 130°; C14-C15-C16-O17 -124°", "delta_e_kj_per_mol": 2.20}
{"conformer": "5", "shape": "C2-C3-P4-C5 -66°; C3-P4-C6-N7 123°; N10-C11-N12-N13 71°; N12-N13-C14-C15 146°; C14-C15-C16-O17 -125°", "delta_e_kj_per_mol": 2.73}

C#CC[P@](C)c1ncnnc1/N=N/[C@H]1[C@@H](C=O)CC[C@H]1OC

{"conformer": "1", "shape": "C2-C3-P4-C5 -70°; C3-P4-C6-N7 105°; N10-C11-N12-N13 -174°; N12-N13-C14-C15 112°; C14-C15-C16-O17 -119°", "delta_e_kj_per_mol": 0.00}
{"conformer": "2", "shape": "C2-C3-P4-C5 -71°; C3-P4-C6-N7 113°; N10-C11-N12-N13 -46°; N12-N13-C14-C15 112°; C14-C15-C16-O17 -107°", "delta_e_kj_per_mol": 0.38}
{"conformer": "3", "shape": "C2-C3-P4-C5 37°; C3-P4-C6-N7 -12°; N10-C11-N12-N13 49°; N12-N13-C14-C15 141°; C14-C15-C16-O17 -122°", "delta_e_kj_per_mol": 2.14}
{"conformer": "4", "shape": "C2-C3-P4-C5 56°; C3-P4-C6-N7 117°; N10-C11-N12-N13 44°; N12-N13-C14-C15 -176°; C14-C15-C16-O17 144°", "delta_e_kj_per_mol": 6.95}

C#CC[P@](C)c1ncnnc1/N=N/[C@@H]1[C@@H](C=O)CC[C@H]1OC

{"conformer": "1", "shape": "C2-C3-P4-C5 62°; C3-P4-C6-N7 131°; N10-C11-N12-N13 -47°; N12-N13-C14-C15 -130°; C14-C15-C16-O17 131°", "delta_e_kj_per_mol": 0.00}
{"conformer": "2", "shape": "C2-C3-P4-C5 55°; C3-P4-C6-N7 117°; N10-C11-N12-N13 46°; N12-N13-C14-C15 -119°; C14-C15-C16-O17 142°", "delta_e_kj_per_mol": 2.87}
{"conformer": "3", "shape": "C2-C3-P4-C5 -69°; C3-P4-C6-N7 -12°; N10-C11-N12-N13 -44°; N12-N13-C14-C15 -130°; C14-C15-C16-O17 -35°", "delta_e_kj_per_mol": 4.08}
{"conformer": "4", "shape": "C2-C3-P4-C5 41°; C3-P4-C6-N7 -20°; N10-C11-N12-N13 -48°; N12-N13-C14-C15 -144°; C14-C15-C16-O17 -26°", "delta_e_kj_per_mol": 4.77}
{"conformer": "5", "shape": "C2-C3-P4-C5 -69°; C3-P4-C6-N7 -11°; N10-C11-N12-N13 -46°; N12-N13-C14-C15 -116°; C14-C15-C16-O17 -124°", "delta_e_kj_per_mol": 10.25}